Reaction energies (calculated, gas phase, 298.15 K, ±0.03 eV)

reaction	type	heat of reaction (eV)	ΔG (eV)
COCNC(=O)NCNC(C)=O + methane, C → ethane, CC + COCNC(=O)NCNC=O	exchange of groups with methane	0.394	0.381
C=Cc1ccc(Cc2ccccc2)s1 + hydrogen bromide, Br → CC(Br)c1ccc(Cc2ccccc2)s1	addition of hydrogen bromide to the C=C bond	-0.657	-0.186